**Calculated enthalpies of isomers (isolated molecules, 298.15 K)**

**C10H18O3Si (±1 kJ/mol)**

isomer	relative enthalpy (kJ/mol)
C=C(CO/C=C/[Si](C)(C)C)OC(C)=O	0.0
C=C(CO/C=C\[Si](C)(C)C)OC(C)=O	1.9

**C8H9NOS (±0.9 kJ/mol)**

isomer	relative enthalpy (kJ/mol)
CC(=O)N/C=C\c1cccs1	0.0
CC(=O)N/C=C/c1cccs1	3.2

**C7H13FS (±0.8 kJ/mol)**

isomer	relative enthalpy (kJ/mol)
CS[C@H]1CCC[C@H](F)C1	0.0
CS[C@H]1CCC[C@@H](F)C1	1.3

**C10H17PS (±0.9 kJ/mol)**

isomer	relative enthalpy (kJ/mol)
C=C[C@H](S/C=C/P(C)C)C1CC1	0.0
C=C[C@H](S/C=C\P(C)C)C1CC1	3.6

**C8H13N3 (±0.9 kJ/mol)**

isomer	relative enthalpy (kJ/mol)
N#C[C@H]1C[C@@H]2NC[C@@H]2[C@H]1CN	0.0
N#C[C@H]1C[C@H]2NC[C@H]2[C@@H]1CN	6.6
N#C[C@H]1C[C@@H]2NC[C@H]2[C@@H]1CN	101.1
N#C[C@H]1C[C@@H]2NC[C@H]2[C@H]1CN	110.7

**C5H7BrO3 (±1.7 kJ/mol)**

isomer	relative enthalpy (kJ/mol)
CC(=O)CC(=O)OCBr	0.0
O=C(C[C@H]1CO1)OCBr	118.6